Computed forces (±0.009 eV/Å), one bond to hydrogen stretched or pressed. Atoms in the order of the SMILES, hydrogens last

molecule,bond,relaxed length (Å),length (Å),"force on H, away from its neighbour (eV/Å)",energy above the relaxed shape (eV)
C=C/C=C(\C(=O)C1CCC1)[N+](=O)[O-],C10–H23,1.089,1.307,-3.942,0.527
COC/C=C\C=C\OC(C)=O,C1–H12,1.094,1.203,-2.520,0.153
OO[C@H]1C[C@@H](Cl)CO1,C7–H14,1.093,1.421,-4.312,0.965
CC(=O)C[C@H](C=O)CC1CCC1,C4–H16,1.095,0.964,6.197,0.356
C1CC(C2CC2)=NN1,C4–H13,1.081,0.952,6.604,0.376
Br/C=C/C=C/C1CCC1,C6–H14,1.092,1.419,-4.311,0.961
C/N=C\C=C\C(N)=O,C3–H12,1.089,0.958,6.447,0.371
C=COC/C=C/P(C)C,C8–H19,1.091,1.199,-2.575,0.154